Distorted molecules, computed positions (Å), displacements from the relaxed shape (Å), forces (kJ/mol/Å, ±0.9) and work on the way back, half of force times distance (kJ/mol). Atoms in the order of the SMILES, hydrogens last

C=CC=C=COc1ccccc1

22
positions, displacements, forces, work
C 0.708 3.276 1.975 0.111 0.064 0.015 -863.9 -578.9 -118.5 67.4
C 0.562 1.875 1.981 0.000 0.000 0.000 127.8 262.5 13.5 0.0
C -0.670 1.113 1.802 0.000 0.000 0.000 10.0 51.1 1.2 0.0
C -0.719 -0.202 1.799 0.000 0.000 0.000 5.9 3.6 0.5 0.0
C -0.725 -1.510 1.806 0.000 0.000 0.000 0.2 -4.3 -1.8 0.0
O -0.565 -2.324 0.706 0.000 0.000 0.000 -0.9 0.8 4.8 0.0
C -0.249 -1.670 -0.473 0.000 0.000 0.000 1.0 2.0 -4.6 0.0
C 1.021 -1.135 -0.652 0.000 0.000 0.000 -0.7 -1.8 2.1 0.0
C 1.333 -0.520 -1.857 0.000 0.000 0.000 -0.9 0.9 -1.4 0.0
C 0.383 -0.444 -2.872 0.000 0.000 0.000 -0.2 0.1 -0.6 0.0
C -0.882 -0.988 -2.680 0.000 0.000 0.000 -1.1 -1.6 0.9 0.0
C -1.205 -1.603 -1.473 0.000 0.000 0.000 1.3 1.1 0.7 0.0
H 1.523 3.752 2.089 0.000 0.000 0.000 545.0 308.0 76.5 0.0
H -0.304 3.791 1.812 0.000 0.000 0.000 181.6 -22.2 27.5 0.0
H 1.469 1.305 2.130 0.000 0.000 0.000 -1.9 -22.9 0.2 0.0
H -1.582 1.683 1.655 0.000 0.000 0.000 -3.9 0.1 -0.9 0.0
H -0.879 -2.095 2.701 0.000 0.000 0.000 -0.3 0.9 -0.4 0.0
H 1.745 -1.208 0.147 0.000 0.000 0.000 0.5 0.5 0.3 0.0
H 2.318 -0.103 -2.005 0.000 0.000 0.000 0.0 -0.1 0.1 0.0
H 0.628 0.035 -3.808 0.000 0.000 0.000 0.5 0.1 -0.3 0.0
H -1.621 -0.934 -3.466 0.000 0.000 0.000 0.7 0.2 0.5 0.0
H -2.181 -2.030 -1.299 0.000 0.000 0.000 -0.6 -0.1 -0.3 0.0

Sum of the work: 67.4 kJ/mol. Energy above the relaxed shape: 62.5 kJ/mol

c1ccc(Cc2cc(-c3cccs3)on2)cc1

28
positions, displacements, forces, work
C -0.722 -2.692 -3.448 -0.027 -0.033 -0.027 -62.1 157.2 10.8 1.9
C -1.413 -1.511 -3.732 0.014 -0.007 -0.062 -64.7 58.4 -73.1 -1.6
C -0.804 -0.143 -3.259 0.154 0.129 -0.040 -1135.1 -519.4 -729.1 106.3
C 0.150 -0.231 -2.531 -0.091 -0.049 -0.013 1104.3 10.7 675.8 54.9
C 0.692 1.031 -1.932 -0.056 -0.115 0.079 23.1 380.2 -560.8 44.7
C 0.841 1.259 -0.572 0.012 0.089 -0.053 63.5 -135.5 497.5 18.8
C -0.194 0.918 0.407 0.018 -0.023 -0.014 -136.5 -31.0 212.2 2.4
C 0.365 0.964 1.722 -0.044 -0.090 0.097 349.4 140.0 -745.7 50.2
C -0.014 0.956 3.041 0.035 0.021 0.051 -371.8 -72.9 -247.6 13.6
C 0.693 1.116 4.093 0.010 0.016 -0.046 -55.1 -35.2 562.7 13.5
C -0.124 0.924 5.318 -0.028 0.021 0.009 249.3 74.6 -87.7 3.1
C -1.386 0.654 4.973 0.009 0.060 -0.052 -147.8 -4.1 415.5 11.6
S -1.709 0.673 3.400 -0.024 0.135 0.059 -25.2 -24.7 -331.8 11.2
O 1.803 1.298 1.420 0.087 -0.029 -0.025 -152.2 3.4 8.7 6.8
N 2.065 1.470 -0.028 0.091 0.074 -0.101 -339.0 -92.6 177.0 27.8
C 1.042 -1.363 -2.381 0.075 -0.015 -0.111 -345.3 -97.3 -30.8 10.5
C 0.493 -2.619 -2.759 -0.012 -0.042 -0.040 -42.8 603.7 -19.1 12.0
H -1.099 -3.667 -3.666 -0.043 -0.051 0.105 -39.2 -27.9 -34.9 0.3
H -2.470 -1.631 -4.319 -0.113 -0.073 -0.104 268.6 72.8 147.6 25.5
H -1.516 0.609 -3.360 0.013 -0.016 0.056 -41.6 159.6 -18.9 2.1
H 1.683 1.303 -2.420 -0.061 -0.048 -0.017 -79.1 -66.6 47.6 -3.6
H 0.059 1.905 -2.421 -0.029 -0.039 -0.069 77.2 -140.7 110.1 2.2
H -1.343 0.624 0.231 -0.099 -0.091 0.005 287.5 79.8 8.6 17.8
H 1.698 1.275 4.091 -0.033 -0.076 -0.039 248.0 47.2 2.7 5.9
H 0.267 1.070 6.320 -0.022 0.082 0.008 -20.6 -22.0 -20.5 0.8
H -2.200 0.530 5.708 -0.001 0.135 -0.006 49.2 1.4 -58.8 -0.2
H 1.904 -1.157 -1.785 0.007 0.129 -0.067 58.8 -55.2 6.4 3.6
H 1.100 -3.357 -2.603 0.021 0.115 -0.080 279.0 -463.5 76.1 26.8

Sum of the work: 468.6 kJ/mol. Energy above the relaxed shape: 479.7 kJ/mol